Calculated geometry (gas phase, Å, at the energy minimum)

c1ccc(-c2c[nH]c(C3CC3)n2)cc1, C12H12N2

Rotational constants (GHz): 1.816, 0.363, 0.310

26
c1ccc(-c2c[nH]c(C3CC3)n2)cc1
C -1.495 -4.032 0.637
C -2.192 -3.135 1.441
C -1.888 -1.781 1.402
C -0.884 -1.299 0.558
C -0.561 0.128 0.498
C -1.177 1.174 1.135
N -0.498 2.301 0.728
C 0.484 1.904 -0.125
C 1.411 2.846 -0.766
C 1.894 2.531 -2.160
C 2.833 2.401 -1.004
N 0.474 0.603 -0.285
C -0.186 -2.206 -0.243
C -0.491 -3.561 -0.203
H -1.731 -5.086 0.667
H -2.970 -3.491 2.101
H -2.432 -1.095 2.038
H -2.013 1.226 1.808
H -0.694 3.245 1.003
H 1.253 3.886 -0.521
H 2.026 3.359 -2.839
H 1.511 1.618 -2.589
H 3.609 3.141 -0.888
H 3.070 1.403 -0.671
H 0.592 -1.831 -0.892
H 0.057 -4.251 -0.829

CNC(=O)c1cccc(CN)c1, C9H12N2O

Rotational constants (GHz): 1.472, 0.598, 0.434

24
CNC(=O)c1cccc(CN)c1
C 0.437 -3.531 -1.796
N 0.314 -2.235 -1.166
C -0.309 -2.120 0.033
O -0.725 -3.098 0.636
C -0.458 -0.734 0.580
C -1.396 -0.544 1.595
C -1.587 0.720 2.131
C -0.838 1.798 1.664
C 0.114 1.619 0.665
C 0.958 2.772 0.184
N 1.101 2.742 -1.271
C 0.296 0.346 0.127
H 1.077 -3.438 -2.668
H -0.534 -3.924 -2.098
H 0.880 -4.235 -1.096
H 0.477 -1.409 -1.709
H -1.960 -1.398 1.940
H -2.322 0.872 2.909
H -0.994 2.785 2.081
H 1.959 2.686 0.612
H 0.526 3.703 0.567
H 1.729 3.473 -1.575
H 0.206 2.923 -1.707
H 1.050 0.226 -0.639

O=S(=O)(Nc1ccc2cncnc2n1)c1ccnnc1, C11H8N6O2S

Rotational constants (GHz): 0.551, 0.228, 0.186

28
O=S(=O)(Nc1ccc2cncnc2n1)c1ccnnc1
O -0.783 2.572 -1.485
S -1.723 2.105 -0.533
O -3.048 2.626 -0.453
N -1.984 0.484 -0.753
C -1.011 -0.489 -0.909
C -1.429 -1.790 -1.320
C -0.473 -2.748 -1.468
C 0.878 -2.411 -1.206
C 1.962 -3.300 -1.325
N 3.200 -2.945 -1.061
C 3.368 -1.659 -0.662
N 2.450 -0.729 -0.517
C 1.178 -1.097 -0.797
N 0.224 -0.146 -0.651
C -0.990 2.215 1.063
C 0.376 2.229 1.228
C 0.822 2.330 2.545
N 0.016 2.405 3.601
N -1.305 2.402 3.425
C -1.799 2.315 2.193
H -2.959 0.239 -0.810
H -2.472 -1.990 -1.516
H -0.730 -3.751 -1.782
H 1.793 -4.323 -1.645
H 4.387 -1.373 -0.439
H 1.053 2.147 0.392
H 1.878 2.346 2.775
H -2.877 2.336 2.111

O[C@H](Cc1nnco1)C(F)F, C5H6F2N2O2

Rotational constants (GHz): 3.064, 0.545, 0.481

17
O[C@H](Cc1nnco1)C(F)F
O 1.036 -0.743 -1.462
C -0.113 0.032 -1.232
C -0.699 -0.201 0.158
C 0.288 0.160 1.204
N 1.536 0.449 1.049
N 2.046 0.709 2.328
C 1.055 0.549 3.127
O -0.097 0.201 2.502
C -1.099 -0.390 -2.299
F -2.315 0.172 -2.053
F -0.690 0.054 -3.506
H 1.717 -0.419 -0.861
H 0.087 1.099 -1.371
H -0.972 -1.252 0.276
H -1.601 0.395 0.294
H 1.038 0.658 4.195
H -1.217 -1.472 -2.350